Reaction enthalpies from bond strengths, calculated (gas phase, 298.15 K, bond dissociation enthalpies in kJ/mol, from a machine-learned potential, ±2 kJ/mol)

CCC1CN(Br)CCO1 + [H][H] -> CC + BrN1CCOCC1; broken C-C in CCC1CN(Br)CCO1 373, H-H in [H][H] 435; formed C-H in CC 423, C-H in BrN1CCOCC1 400; ΔH 808 - 823 = -15 kJ/mol